# Tautomers, computed (gas phase, 298.15 K, ±0.02 eV)

tautomer A: tautomer B | ΔH (A to B) (eV) | ΔG (A to B) (eV)
- C=C(O)OC1CC(S)OC1=O: CC(=O)OC1CC(S)OC1=O | -1.063 | -1.128
- C=C(O)OC1=C(O)OC(S)C1: CC(=O)OC1CC(S)OC1=O | -2.252 | -2.277
- CC(=O)OC1=C(O)OC(S)C1: CC(=O)OC1CC(S)OC1=O | -1.030 | -1.043
- C=C(O)Nc1cccc(N=C(O)C=C(N)O)c1: CC(=O)Nc1cccc(NC(=O)CC(N)=O)c1 | -1.991 | -2.069
- CC(=O)Nc1cccc(N=C(O)CC(=N)O)c1: CC(=O)Nc1cccc(NC(=O)CC(N)=O)c1 | -1.116 | -1.151
- CC(=O)Nc1cccc(N=C(O)C=C(N)O)c1: CC(=O)Nc1cccc(NC(=O)CC(N)=O)c1 | -0.879 | -0.923
- CC(O)=Nc1cccc(N=C(O)CC(N)=O)c1: CC(=O)Nc1cccc(NC(=O)CC(N)=O)c1 | -0.940 | -0.997
- CS(=O)(=O)CN=C(O)OCF: CS(=O)(=O)CNC(=O)OCF | -0.706 | -0.749
- C=CC(COC)N=CCCN: C=CC(COC)NC=CCN | 0.074 | 0.102
- CC(C)(C)C=C(O)OCS: CC(C)(C)CC(=O)OCS | -1.305 | -1.293